A relaxed molecule: calculated positions (Å); atoms in the order of the SMILES, hydrogens last

## O=[N+]([O-])c1ccc([C@@H]2C[C@@H]2c2ccco2)cc1

Angles: O1–N2–O3 125°, O1–N2–C4 118°, O3–N2–C4 118°, N2–C4–C5 119°, N2–C4–C17 119°, C5–C4–C17 122°, C4–C5–C6 118°, C5–C6–C7 121°, C6–C7–C8 118°, C6–C7–C16 119°, C8–C7–C16 123°, C7–C8–C9 123°, C7–C8–C10 121°, C9–C8–C10 59°, C8–C9–C10 61°, C8–C10–C9 60°, C8–C10–C11 120°, C9–C10–C11 119°, C10–C11–C12 133°, C10–C11–O15 117°, C12–C11–O15 110°, C11–C12–C13 106°, C12–C13–C14 106°, C13–C14–O15 111°, C11–O15–C14 107°, C7–C16–C17 121°, C4–C17–C16 119°

atom x y z
O1 1.289 -3.617 3.329
N2 0.277 -3.087 2.893
O3 -0.852 -3.540 3.010
C4 0.431 -1.815 2.180
C5 1.699 -1.281 2.021
C6 1.830 -0.081 1.340
C7 0.714 0.587 0.823
C8 0.936 1.844 0.071
C9 -0.162 2.814 -0.260
C10 0.441 2.003 -1.365
C11 -0.356 0.940 -1.983
C12 -1.683 0.795 -2.235
C13 -1.842 -0.489 -2.851
C14 -0.598 -1.020 -2.925
O15 0.322 -0.167 -2.402
C16 -0.549 0.024 1.017
C17 -0.699 -1.180 1.689
H18 2.553 -1.802 2.423
H19 2.814 0.345 1.199
H20 1.908 2.285 0.245
H21 0.071 3.867 -0.215
H22 -1.164 2.557 0.050
H23 1.133 2.510 -2.024
H24 -2.449 1.517 -2.015
H25 -2.753 -0.948 -3.189
H26 -0.215 -1.951 -3.303
H27 -1.431 0.517 0.635
H28 -1.669 -1.627 1.838